Effects of one substituent, computed (gas phase, 298.15 K, ±0.5 kcal/mol)

Bond dissociation enthalpy:

| substituent | molecule | product | bond dissociation enthalpy (kcal/mol) |
| --- | --- | --- | --- |
| dimethylamino | CN(C)CC(=O)NCC(F)(F)F | CN(C)C[C]=O + [NH]CC(F)(F)F | 99.5 |
| amino | NCC(=O)NCC(F)(F)F | NC[C]=O + [NH]CC(F)(F)F | 98.8 |
| phosphono | O=C(CP(=O)(O)O)NCC(F)(F)F | O=[C]CP(=O)(O)O + [NH]CC(F)(F)F | 101.6 |
| methoxy | COCC(=O)NCC(F)(F)F | COC[C]=O + [NH]CC(F)(F)F | 99.9 |
| acetyl | CC(=O)CC(=O)NCC(F)(F)F | CC(=O)C[C]=O + [NH]CC(F)(F)F | 100.0 |
| phenyl | O=C(Cc1ccccc1)NCC(F)(F)F | O=[C]Cc1ccccc1 + [NH]CC(F)(F)F | 99.1 |
| cyclopropyl | O=C(CC1CC1)NCC(F)(F)F | O=[C]CC1CC1 + [NH]CC(F)(F)F | 98.2 |
| hydroxy | O=C(CO)NCC(F)(F)F | O=[C]CO + [NH]CC(F)(F)F | 99.1 |
| carboxy | O=C(O)CC(=O)NCC(F)(F)F | O=[C]CC(=O)O + [NH]CC(F)(F)F | 100.7 |
| ethyl | CCCC(=O)NCC(F)(F)F | CCC[C]=O + [NH]CC(F)(F)F | 97.5 |
| tert-butyl | CC(C)(C)CC(=O)NCC(F)(F)F | CC(C)(C)C[C]=O + [NH]CC(F)(F)F | 97.2 |
| bromo | O=C(CBr)NCC(F)(F)F | O=[C]CBr + [NH]CC(F)(F)F | 97.9 |
| vinyl | C=CCC(=O)NCC(F)(F)F | C=CC[C]=O + [NH]CC(F)(F)F | 98.2 |
| methylthio | CSCC(=O)NCC(F)(F)F | CSC[C]=O + [NH]CC(F)(F)F | 99.6 |
| aminomethyl | NCCC(=O)NCC(F)(F)F | NCC[C]=O + [NH]CC(F)(F)F | 99.7 |
| nitro | O=C(C[N+](=O)[O-])NCC(F)(F)F | O=[C]C[N+](=O)[O-] + [NH]CC(F)(F)F | 99.9 |
| methyl | CCC(=O)NCC(F)(F)F | CC[C]=O + [NH]CC(F)(F)F | 97.0 |
| chloro | O=C(CCl)NCC(F)(F)F | O=[C]CCl + [NH]CC(F)(F)F | 99.0 |
| dimethoxyphosphoryloxy | COP(=O)(OC)OCC(=O)NCC(F)(F)F | COP(=O)(OC)OC[C]=O + [NH]CC(F)(F)F | 101.7 |
| trifluoromethyl | O=C(CC(F)(F)F)NCC(F)(F)F | O=[C]CC(F)(F)F + [NH]CC(F)(F)F | 98.5 |

Proton affinity:

| substituent | molecule | product | proton affinity (kcal/mol) |
| --- | --- | --- | --- |
| vinyl | C=CCOC(=N)CBr | C=CCOC(=[NH2+])CBr | 222.3 |
| tert-butyl | CC(C)(C)COC(=N)CBr | CC(C)(C)COC(=[NH2+])CBr | 223.1 |
| cyano | N#CCOC(=N)CBr | N#CCOC(=[NH2+])CBr | 208.7 |
| methylsulfinyl | CS(=O)COC(=N)CBr | CS(=O)COC(=[NH2+])CBr | 226.0 |
| difluoromethyl | N=C(CBr)OCC(F)F | [NH2+]=C(CBr)OCC(F)F | 214.5 |
| H | COC(=N)CBr | COC(=[NH2+])CBr | 218.3 |
| dimethylphosphino | CP(C)COC(=N)CBr | CP(C)COC(=[NH2+])CBr | 224.1 |